Computed proton affinities (isolated molecules, 298.15 K, ±2 kJ/mol):

**Cc1cccnc1Br**

ion formed,atom,proton affinity (kJ/mol)
Cc1ccc[nH+]c1Br,N,919.2

**Cc1cccnc1C#N**

ion formed,atom,proton affinity (kJ/mol)
Cc1ccc[nH+]c1C#N,N,886.8

**Cc1cccnc1C(=O)O**

ion formed,atom,proton affinity (kJ/mol)
Cc1ccc[nH+]c1C(=O)O,N,923.1
Cc1cccnc1C(O)=[OH+],O,855.8

**Cc1cccnc1C(N)=O**

ion formed,atom,proton affinity (kJ/mol)
Cc1ccc[nH+]c1C(N)=O,N,932.7
Cc1cccnc1C(N)=[OH+],O,908.8

**Cc1cccnc1CO**

ion formed,atom,proton affinity (kJ/mol)
Cc1ccc[nH+]c1CO,N,962.3

**Cc1cccnc1O**

ion formed,atom,proton affinity (kJ/mol)
Cc1ccc[nH+]c1O,N,925.3
Cc1cccnc1[OH2+],O,745.2

**Cc1ncccc1C1CC1**

ion formed,atom,proton affinity (kJ/mol)
Cc1[nH+]cccc1C1CC1,N,964.8

**Cc1ncccc1C=O**

ion formed,atom,proton affinity (kJ/mol)
Cc1[nH+]cccc1C=O,N,924.0
Cc1ncccc1C=[OH+],O,824.2